## Calculated enthalpies of homolysis of OCCCCCCCl (gas phase, 298.15 K, ±0.5 kcal/mol)

bond,radicals formed,enthalpy of homolysis (kcal/mol)
O-H,[O]CCCCCCCl + [H],104.7
C-H,OC[CH]CCCCCl + [H],99.7
C-H,OCCC[CH]CCCl + [H],99.1
C-H,OCC[CH]CCCCl + [H],98.7
C-H,OCCCC[CH]CCl + [H],97.8
C-H,OCCCCC[CH]Cl + [H],97.3
C-H,O[CH]CCCCCCl + [H],95.0
C-O,[OH] + [CH2]CCCCCCl,94.1
C-C,[CH2]CCO + [CH2]CCCl,89.2
C-C,[CH2]CCCO + [CH2]CCl,89.0
C-C,[CH2]CO + [CH2]CCCCl,88.9
C-C,[CH2]CCCCO + [CH2]Cl,88.6
C-C,[CH2]O + [CH2]CCCCCl,86.2
C-Cl,[CH2]CCCCCO + [Cl],85.1